## Enthalpies of isomers (computed, gas phase, 298.15 K, ±1.5 kJ/mol)

### C17H26ClN4OP

isomer	relative enthalpy (kJ/mol)
CO[C@H]1[C@H]2[C@H]([C@H](/N=N\c3ccccc3)C[C@@H]1C)N(P(C)C)N[C@@H]2Cl	44.5
CO[C@H]1[C@H]2[C@@H]([C@H](/N=N/c3ccccc3)C[C@@H]1C)N(P(C)C)N[C@H]2Cl	13.0
CO[C@H]1[C@H]2[C@@H]([C@@H](/N=N/c3ccccc3)C[C@@H]1C)N(P(C)C)N[C@@H]2Cl	0.0
CO[C@H]1[C@H]2[C@@H]([C@@H](/N=N\c3ccccc3)C[C@H]1C)N(P(C)C)N[C@@H]2Cl	28.2

### C6H13NO

isomer	relative enthalpy (kJ/mol)
CCCC(=O)CCN	17.4
CCCC(=O)N(C)C	0.0

### C11H18

isomer	relative enthalpy (kJ/mol)
CC(C)(C)CC#CCC1CC1	86.3
C=C[C@H](C)C[C@H](C=C)C(=C)C	32.6
C=C(C)[C@H]1CC[C@@H](C2CC2)C1	0.0
C#C[C@H]1CCC[C@@H](C(C)C)C1	4.1
C1C[C@H](C2CC2)[C@@H](C2CC2)C1	36.2